Proton affinities, calculated (gas phase, 298.15 K, ±0.4 kcal/mol)

**C#CCSCC(C)=O**

ion formed: atom | proton affinity (kcal/mol)
- C#CCSCC(C)=[OH+]: O | 201.8
- C#CC[SH+]CC(C)=O: S | 200.0

**C#CCSCC(F)(F)F**

- C#CC[SH+]CC(F)(F)F: S | 186.1

**C#CCSCC1CC1**

- C#CC[SH+]CC1CC1: S | 201.9

**C#CCSCCC**

- C#CC[SH+]CCC: S | 201.0

**C#CCSCCN**

- C#CCSCC[NH3+]: N | 224.7
- C#CC[SH+]CCN: S | 204.0

**C#CCSCCO**

- C#CC[SH+]CCO: S | 200.1
- C#CCSCC[OH2+]: O | 197.3